# Electron affinities of radicals (calculated, gas phase, 298.15 K, machine-learned potential, ±0.5 kcal/mol)

radical: anion, electron affinity (kcal/mol)
[CH2]S(=O)(=O)c1ccc(C)nc1: [CH2-]S(=O)(=O)c1ccc(C)nc1, 57.8
CSc1cccc2c1[N]C(CN)=C2: CSc1cccc2cc(CN)[n-]c12, 63.8